Bonds broken and formed, computed (isolated molecules, 298.15 K, bond dissociation enthalpies in kcal/mol, from a machine-learned potential, ±0.5 kcal/mol)

C#Cc1cocc1Br + OO -> C#CO + Oc1cocc1Br
Broken: C-C in C#Cc1cocc1Br 147.5, O-O in OO 50.1
Formed: C-O in C#CO 122.4, C-O in Oc1cocc1Br 115.6
ΔH = 197.6 - 238.0 = -40.4 kcal/mol

C#Cc1cocc1C=C + Br -> C=Cc1cocc1Br + C#C
Broken: C-C in C#Cc1cocc1C=C 146.4, Br-H in Br 87.2
Formed: C-Br in C=Cc1cocc1Br 85.3, C-H in C#C 133.2
ΔH = 233.6 - 218.5 = 15.1 kcal/mol

C#Cc1cocc1F + ClCl -> C#CCl + Fc1cocc1Cl
Broken: C-C in C#Cc1cocc1F 147.1, Cl-Cl in ClCl 57.8
Formed: C-Cl in C#CCl 109.6, C-Cl in Fc1cocc1Cl 100.5
ΔH = 204.9 - 210.1 = -5.2 kcal/mol